Computed geometry (isolated molecules, Å, at the energy minimum)

27
C6H14NO5P
H 3.427 2.704 0.032
H -0.148 1.629 3.272
O 1.616 2.056 -0.752
H -0.319 -3.087 -1.577
C 0.290 -1.411 -0.434
H 1.384 0.746 3.026
H -0.157 -0.012 2.570
P 1.361 0.865 0.233
N -2.350 -0.433 -1.821
H 2.630 3.763 -1.157
C -1.935 -1.687 -1.206
C 0.385 0.928 2.639
H 1.288 -1.800 -0.258
H -1.731 0.316 -1.534
O 0.400 0.008 -0.683
H -2.276 -2.611 0.766
H -0.210 -1.600 -2.547
C 2.476 3.113 -0.304
C -0.487 -2.012 -1.582
C -1.866 -1.699 0.335
H -3.285 -0.186 -1.528
H -2.385 -0.837 0.756
O 2.515 0.147 0.760
O 0.467 1.544 1.343
H -2.613 -2.463 -1.555
O -0.476 -1.645 0.703
H 1.998 3.663 0.504
SMILES: COP(=O)(OC)O[C@@H]1C[C@H](N)CO1